Reaction thermochemistry (calculated, gas phase, 298.15 K, ±0.9 kcal/mol):

reaction	reaction enthalpy (kcal/mol)	Gibbs energy of reaction (kcal/mol)	log10 K
CC(C1CN1)[Si](C)(C)C + chlorine (ClCl) -> C[Si](C)(C)C(CCl)C1CN1 + hydrogen chloride (Cl)	-29.3	-28.5	20.9
CC(C=Cc1cccnn1)(c1ccnnc1)n1cnnn1 + hydrogen bromide (Br) -> CC(c1ccnnc1)(C(Br)Cc1cccnn1)n1cnnn1	-14.4	-2.5	1.8